Calculated reaction enthalpies from bond strengths (isolated molecules, 298.15 K, bond dissociation enthalpies in kJ/mol, ±2 kJ/mol)

CC(=O)Nc1nccc(C(C)=O)n1 + Br (hydrogen bromide) → CC(=O)c1ccnc(Br)n1 + CC(N)=O (acetamide)
Broken: C-N in CC(=O)Nc1nccc(C(C)=O)n1 471.5, Br-H in Br (hydrogen bromide) 364.7
Formed: C-Br in CC(=O)c1ccnc(Br)n1 325.4, N-H in CC(N)=O (acetamide) 466.9
ΔH = 836.2 - 792.3 = 43.9 kJ/mol